Bonds broken and formed (computed, isolated molecules, 298.15 K, bond dissociation enthalpies in kcal/mol, ±0.5 kcal/mol):

NC(=O)c1cnncn1 + F → NC(=O)c1cnnc(F)n1 + [H][H]; broken C-H in NC(=O)c1cnncn1 110.7, F-H in F 136.3; formed C-F in NC(=O)c1cnnc(F)n1 128.4, H-H in [H][H] 104.1; ΔH 247.0 - 232.5 = 14.5 kcal/mol

NC(=O)c1nccnn1 + Cl → Clc1nccnn1 + NC=O; broken C-C in NC(=O)c1nccnn1 97.4, Cl-H in Cl 103.0; formed C-Cl in Clc1nccnn1 93.3, C-H in NC=O 93.8; ΔH 200.4 - 187.1 = 13.3 kcal/mol